Bonds broken and formed (calculated, isolated molecules, 298.15 K, bond dissociation enthalpies in kJ/mol, machine-learned potential, ±3 kJ/mol)

O=C(C=Cc1ccc([N+](=O)[O-])cc1)CC1CCC1 + CCl (chloromethane) -> CC=Cc1ccc([N+](=O)[O-])cc1 + O=C(Cl)CC1CCC1: ΔH -29.6 kJ/mol
  broken: C-C in O=C(C=Cc1ccc([N+](=O)[O-])cc1)CC1CCC1 402.3, C-Cl in CCl (chloromethane) 349.7
  formed: C-C in CC=Cc1ccc([N+](=O)[O-])cc1 427.0, C-Cl in O=C(Cl)CC1CCC1 354.6

O=C(C=Cc1ccco1)COc1ccccc1 + O (water) -> O=C(C=CO)COc1ccccc1 + c1ccoc1 (furan): ΔH 30.4 kJ/mol
  broken: C-C in O=C(C=Cc1ccco1)COc1ccccc1 539.9, O-H in O (water) 496.4
  formed: C-O in O=C(C=CO)COc1ccccc1 504.2, C-H in c1ccoc1 (furan) 501.7

O=C(O)CC(=O)C=COC(F)(F)F + OO (hydrogen peroxide) -> O=C(O)C=COC(F)(F)F + O=C(O)CO: ΔH -299.5 kJ/mol
  broken: C-C in O=C(O)CC(=O)C=COC(F)(F)F 325.4, O-O in OO (hydrogen peroxide) 209.5
  formed: C-O in O=C(O)C=COC(F)(F)F 455.3, C-O in O=C(O)CO 379.1

O=C(O)CC=CC(=O)CCO + S (hydrogen sulfide) -> O=C(O)S + CC=CC(=O)CCO: ΔH 11.0 kJ/mol
  broken: C-C in O=C(O)CC=CC(=O)CCO 312.4, S-H in S (hydrogen sulfide) 380.5
  formed: C-S in O=C(O)S 326.6, C-H in CC=CC(=O)CCO 355.3

O=CC=CC(=O)Cc1ccc(C(F)(F)F)cc1 + C (methane) -> CCc1ccc(C(F)(F)F)cc1 + O=CC=CC=O: ΔH 32.4 kJ/mol
  broken: C-C in O=CC=CC(=O)Cc1ccc(C(F)(F)F)cc1 301.8, C-H in C (methane) 438.0
  formed: C-C in CCc1ccc(C(F)(F)F)cc1 325.4, C-H in O=CC=CC=O 382.0

CC(C)(C)C=CC(=O)O + C (methane) -> CC=CC(C)(C)C + O=CO (formic acid): ΔH 45.5 kJ/mol
  broken: C-C in CC(C)(C)C=CC(=O)O 441.0, C-H in C (methane) 438.0
  formed: C-C in CC=CC(C)(C)C 421.9, C-H in O=CO (formic acid) 411.6